## Electron affinities of radicals (computed, gas phase, 298.15 K, machine-learned potential, ±2 kJ/mol)

radical	anion	electron affinity (kJ/mol)
CCCOS([O])(=O)=O	CCCOS(=O)(=O)[O-]	456.5
CN(C)COS([O])(=O)=O	CN(C)COS(=O)(=O)[O-]	412.1